# Enthalpies of isomers (calculated, isolated molecules, 298.15 K)

## C7H9NO4 (±0.9 kJ/mol)

| isomer | ΔH relative to the lowest isomer listed (kJ/mol) |
| --- | --- |
| CC(=O)[C@@H]1C(=O)NC(=O)[C@H]1CO | 0.0 |
| CC(=O)[C@@H]1C(=O)NC(=O)[C@@H]1CO | 10.1 |

## C17H23NO3S2 (±1.4 kJ/mol)

| isomer | ΔH relative to the lowest isomer listed (kJ/mol) |
| --- | --- |
| C#C[C@@H]1CC[C@@H](C(C)=O)S[C@@H]1N(C)[C@]12CCS[C@H]1O[C@H]2C(C)=O | 0.0 |
| C#C[C@@H]1CC[C@@H](C(C)=O)S[C@@H]1N(C)[C@]12CCS[C@@H]1O[C@H]2C(C)=O | 132.7 |

## C14H19N3O4S (±1.3 kJ/mol)

| isomer | ΔH relative to the lowest isomer listed (kJ/mol) |
| --- | --- |
| CS(=O)(=O)[C@@]12CC[C@@H]1CCC[C@H](C(=O)Nc1ccnnc1)O2 | 0.0 |
| CS(=O)(=O)[C@@]12CC[C@@H]1CCC[C@@H](C(=O)Nc1ccnnc1)O2 | 7.1 |
| CS(=O)(=O)[C@@]12CC[C@H]1CCC[C@@H](C(=O)Nc1ccnnc1)O2 | 23.8 |
| CS(=O)(=O)[C@@]12CC[C@H]1CCC[C@H](C(=O)Nc1ccnnc1)O2 | 28.3 |

## C5H9N3O3S (±2 kJ/mol)

| isomer | ΔH relative to the lowest isomer listed (kJ/mol) |
| --- | --- |
| CS(=O)(=O)CNC(=O)NCC#N | 0.0 |
| CS(=O)(=O)[C@@H](N)C(=O)NCC#N | 17.5 |
| CNc1n[nH]c(O)c1S(C)(=O)=O | 60.1 |
| Cn1ncc([C@@H](O)S(C)(=O)=O)n1 | 121.9 |
| CS(=O)(=O)c1n[nH]nc1CCO | 124.5 |
| Cc1nc(S(=O)(=O)CCN)no1 | 168.7 |
| COCc1nn[nH]c1S(C)(=O)=O | 192.8 |
| CC(C)CS(=O)(=O)c1nnon1 | 326.1 |